Vibrations (calculated, gas phase, harmonic):

C=CC(=O)CCC(=O)B(O)O, C6H9BO4:

Vibrational wavenumbers, cm⁻¹: 19, 38, 58, 83, 100, 143, 209, 260, 308, 324, 346, 409, 440, 478, 561, 580, 624, 640, 676, 690, 755, 793, 940, 972, 991, 1009, 1013, 1026, 1056, 1079, 1093, 1114, 1196, 1246, 1322, 1360, 1389, 1431, 1440, 1446, 1452, 1486, 1665, 1709, 1757, 3038, 3047, 3087, 3100, 3154, 3178, 3255, 3782, 3850
Zero-point energy: 96.1 kcal/mol
Entropy at 298.15 K (vibrations below 60 cm^-1 counted as 60): 456.6 J/(mol K)
Rotational constants (GHz): 2.500, 0.509, 0.490

c1cc2c(c(O[C@@]34CCCCC[C@H]3COCOCC4)c1)SCCC2, C20H28O3S:

Vibrational wavenumbers, cm⁻¹: 16, 39, 51, 73, 80, 98, 116, 132, 151, 174, 192, 216, 232, 248, 275, 278, 299, 303, 314, 319, 360, 369, 381, 401, 406, 423, 453, 462, 487, 509, 521, 529, 557, 577, 590, 604, 672, 695, 709, 714, 739, 760, 772, 785, 806, 818, 855, 868, 881, 895, 898, 918, 928, 935, 964, 968, 972, 974, 998, 1025, 1046, 1055, 1057, 1064, 1079, 1086, 1094, 1102, 1110, 1117, 1132, 1143, 1156, 1173, 1180, 1185, 1188, 1201, 1203, 1222, 1245, 1252, 1268, 1281, 1286, 1288, 1291, 1315, 1326, 1326, 1330, 1332, 1340, 1351, 1371, 1381, 1382, 1383, 1390, 1400, 1404, 1410, 1411, 1420, 1423, 1445, 1466, 1479, 1485, 1488, 1491, 1492, 1494, 1495, 1499, 1500, 1505, 1509, 1516, 1517, 1615, 1635, 2995, 3004, 3013, 3014, 3018, 3022, 3022, 3031, 3039, 3040, 3048, 3060, 3063, 3064, 3069, 3069, 3076, 3077, 3089, 3089, 3091, 3092, 3108, 3109, 3139, 3173, 3196, 3230
Zero-point energy: 285.4 kcal/mol
Entropy at 298.15 K (vibrations below 60 cm^-1 counted as 60): 623.1 J/(mol K)
Rotational constants (GHz): 0.341, 0.165, 0.157

S[C@@H]1CCC[C@@H](S)CC1, C7H14S2:

Vibrational wavenumbers, cm⁻¹: 65, 110, 208, 219, 222, 246, 255, 274, 297, 339, 375, 452, 468, 541, 669, 754, 794, 841, 854, 865, 880, 922, 961, 980, 1027, 1045, 1067, 1087, 1138, 1152, 1187, 1197, 1248, 1255, 1270, 1282, 1320, 1350, 1362, 1369, 1387, 1394, 1402, 1409, 1486, 1490, 1493, 1504, 1507, 2700, 2701, 3015, 3020, 3023, 3037, 3037, 3046, 3064, 3074, 3077, 3084, 3085, 3089
Zero-point energy: 124.5 kcal/mol
Entropy at 298.15 K (vibrations below 60 cm^-1 counted as 60): 412.4 J/(mol K)
Rotational constants (GHz): 2.701, 0.578, 0.516

OCCN1C[C@@H]2CCC[C@H]2C1, C9H17NO:

Vibrational wavenumbers, cm⁻¹: 41, 63, 106, 143, 179, 235, 281, 320, 369, 429, 450, 527, 541, 599, 607, 661, 766, 794, 849, 890, 899, 914, 955, 967, 975, 996, 1028, 1041, 1078, 1100, 1120, 1143, 1153, 1165, 1177, 1182, 1206, 1222, 1252, 1263, 1268, 1279, 1288, 1313, 1315, 1327, 1333, 1350, 1369, 1374, 1396, 1413, 1420, 1451, 1492, 1493, 1504, 1520, 1520, 1526, 1529, 2936, 2949, 2988, 3005, 3009, 3022, 3046, 3047, 3066, 3073, 3079, 3083, 3095, 3096, 3106, 3120, 3725
Zero-point energy: 161.0 kcal/mol
Entropy at 298.15 K (vibrations below 60 cm^-1 counted as 60): 422.6 J/(mol K)
Rotational constants (GHz): 2.937, 0.568, 0.522